Geometry (computed, gas phase, Å, at the energy minimum):

N=C(CCO)c1ccc(Cl)cc1, C9H10ClNO

22
C9H10ClNO
N -0.476 1.983 0.546
C -0.550 0.769 0.152
C -1.897 0.214 -0.238
C -2.971 1.281 -0.375
O -3.265 1.913 0.852
C 0.627 -0.138 0.060
C 1.896 0.377 -0.210
C 3.006 -0.451 -0.281
C 2.845 -1.816 -0.075
Cl 4.222 -2.855 -0.161
C 1.594 -2.357 0.187
C 0.490 -1.516 0.242
H 0.476 2.231 0.808
H -2.211 -0.507 0.521
H -1.795 -0.338 -1.175
H -2.659 2.013 -1.126
H -3.895 0.819 -0.718
H -2.444 2.355 1.102
H 2.019 1.436 -0.396
H 3.984 -0.052 -0.502
H 1.488 -3.420 0.343
H -0.482 -1.941 0.446

Rotational constants (GHz): 3.117, 0.310, 0.289

N=C(CCc1ccccc1)Cc1ccccc1, C16H17N

34
C16H17N
N 1.922 -0.414 -2.303
C 1.095 0.495 -1.967
C 1.500 1.523 -0.938
C 2.447 0.978 0.133
C 1.767 -0.030 1.020
C 0.873 0.390 2.007
C 0.211 -0.531 2.810
C 0.434 -1.893 2.636
C 1.321 -2.324 1.656
C 1.982 -1.398 0.854
C -0.302 0.633 -2.526
C -1.346 0.412 -1.456
C -2.294 1.389 -1.163
C -3.241 1.183 -0.165
C -3.245 -0.007 0.554
C -2.298 -0.986 0.272
C -1.355 -0.777 -0.725
H 1.513 -1.015 -3.018
H 1.977 2.350 -1.472
H 0.603 1.929 -0.466
H 3.308 0.524 -0.354
H 2.804 1.813 0.738
H 0.695 1.449 2.148
H -0.477 -0.186 3.569
H -0.076 -2.611 3.263
H 1.503 -3.381 1.518
H 2.664 -1.730 0.084
H -0.423 1.635 -2.944
H -0.432 -0.083 -3.339
H -2.292 2.318 -1.720
H -3.971 1.950 0.051
H -3.978 -0.167 1.333
H -2.285 -1.908 0.835
H -0.605 -1.532 -0.923

Rotational constants (GHz): 0.596, 0.485, 0.336